# Calculated reaction enthalpies from bond strengths (gas phase, 298.15 K, bond dissociation enthalpies in kJ/mol, ±2 kJ/mol)

c1ccc(N2CC2)cc1 + OO (hydrogen peroxide) -> Oc1ccccc1 (phenol) + ON1CC1; broken C-N in c1ccc(N2CC2)cc1 395.8, O-O in OO (hydrogen peroxide) 209.5; formed C-O in Oc1ccccc1 (phenol) 465.9, N-O in ON1CC1 250.9; ΔH 605.3 - 716.8 = -111.5 kJ/mol

C=C(C)N1C=CCC1 + Br (hydrogen bromide) -> C=C(C)Br + C1=CNCC1; broken C-N in C=C(C)N1C=CCC1 327.6, Br-H in Br (hydrogen bromide) 364.7; formed C-Br in C=C(C)Br 330.6, N-H in C1=CNCC1 334.8; ΔH 692.3 - 665.4 = 26.9 kJ/mol